Calculated bond dissociation enthalpies (gas phase, 298.15 K, ±0.5 kcal/mol)

C#Cc1nnn[nH]1:

bond: radicals formed | bond dissociation enthalpy (kcal/mol)
- N-H: C#CC1=NN=N[N]1 + hydrogen atom, [H] | 105.8
- C-H: [C]#Cc1nnn[nH]1 + hydrogen atom, [H] | 134.8
- C-C: [C]#C + [c]1nnn[nH]1 | 145.3

C#CCC[N+](=O)[O-]:

- C-N: C#CC[CH2] + O=[N+][O-] | 61.1
- C-C: C#C[CH2] + [CH2][N+](=O)[O-] | 78.2
- C-H: C#C[CH]C[N+](=O)[O-] + hydrogen atom, [H] | 89.9
- C-H: C#CC[CH][N+](=O)[O-] + hydrogen atom, [H] | 97.1
- C-C: [C]#C + [CH2]C[N+](=O)[O-] | 124.7
- C-H: [C]#CCC[N+](=O)[O-] + hydrogen atom, [H] | 133.8

O=C1NC(O)C1B(O)O:

- C-H: O=C1NC(O)[C]1B(O)O + hydrogen atom, [H] | 96.2
- C-H: O=C1N[C](O)C1B(O)O + hydrogen atom, [H] | 97.7
- C-O: O=C1N[CH]C1B(O)O + hydroxyl radical, [OH] | 99.9
- O-H: [O]C1NC(=O)C1B(O)O + hydrogen atom, [H] | 105.6
- C-B: O=C1[CH]C(O)N1 + O[B]O | 107.5
- N-H: O=C1[N]C(O)C1B(O)O + hydrogen atom, [H] | 111.0
- O-H: [O]B(O)C1C(=O)NC1O + hydrogen atom, [H] | 116.5
- B-O: O=C1NC(O)C1[B]O + hydroxyl radical, [OH] | 150.8

CC(=O)OC(=CF)C1CC1:

- C-O: acetyl radical, C[C]=O + [O]C(=CF)C1CC1 | 66.0
- C-C: methyl radical, [CH3] + O=[C]OC(=CF)C1CC1 | 95.2
- C-O: CC([O])=O + FC=[C]C1CC1 | 95.8
- C-H: CC(=O)OC(=CF)[C]1CC1 + hydrogen atom, [H] | 97.0
- C-H: [CH2]C(=O)OC(=CF)C1CC1 + hydrogen atom, [H] | 98.7
- C-H: CC(=O)OC(=CF)C1[CH]C1 + hydrogen atom, [H] | 109.2
- C-C: CC(=O)O[C]=CF + [CH]1CC1 | 114.9
- C-H: CC(=O)OC(=[C]F)C1CC1 + hydrogen atom, [H] | 115.1
- C-F: [CH]=C(OC(C)=O)C1CC1 + fluorine atom, [F] | 123.7

CC(C)c1cccnc1OS(C)(=O)=O:

- O-S: CC(C)c1cccnc1[O] + C[S](=O)=O | 63.5
- C-C: methyl radical, [CH3] + C[CH]c1cccnc1OS(C)(=O)=O | 76.8
- C-S: CC(C)c1cccnc1O[S](=O)=O + methyl radical, [CH3] | 79.0
- C-H: C[C](C)c1cccnc1OS(C)(=O)=O + hydrogen atom, [H] | 89.0
- C-O: CC(C)c1[c]nccc1 + CS([O])(=O)=O | 100.3
- C-H: [CH2]C(C)c1cccnc1OS(C)(=O)=O + hydrogen atom, [H] | 101.7
- C-C: isopropyl radical, C[CH]C + CS(=O)(=O)Oc1[c]cccn1 | 105.0
- C-H: [CH2]S(=O)(=O)Oc1ncccc1C(C)C + hydrogen atom, [H] | 105.1
- C-H: CC(C)c1cc[c]nc1OS(C)(=O)=O + hydrogen atom, [H] | 108.9
- C-H: CC(C)c1[c]ccnc1OS(C)(=O)=O + hydrogen atom, [H] | 112.1
- C-H: CC(C)c1c[c]cnc1OS(C)(=O)=O + hydrogen atom, [H] | 114.2

[SiH3]OCCl:

- C-Cl: [CH2]O[SiH3] + chlorine atom, [Cl] | 83.0
- Si-H: [SiH2]OCCl + hydrogen atom, [H] | 93.1
- C-H: [SiH3]O[CH]Cl + hydrogen atom, [H] | 95.3
- C-O: [O][SiH3] + [CH2]Cl | 95.7
- O-Si: [SiH3] + [O]CCl | 111.1

CSc1ccc2nc(S)[nH]c2c1:

- C-S: methyl radical, [CH3] + [S]c1ccc2nc(S)[nH]c2c1 | 64.7
- S-H: CSc1ccc2nc([S])[nH]c2c1 + hydrogen atom, [H] | 76.5
- C-S: C[S] + Sc1nc2cc[c]cc2[nH]1 | 86.1
- N-H: CSc1ccc2c(c1)[N]C(S)=N2 + hydrogen atom, [H] | 89.9
- C-S: CSc1ccc2n[c][nH]c2c1 + sulfanyl radical, [SH] | 91.9
- C-H: [CH2]Sc1ccc2nc(S)[nH]c2c1 + hydrogen atom, [H] | 93.2
- C-H: CSc1[c]cc2nc(S)[nH]c2c1 + hydrogen atom, [H] | 112.4
- C-H: CSc1[c]c2[nH]c(S)nc2cc1 + hydrogen atom, [H] | 113.0
- C-H: CSc1c[c]c2nc(S)[nH]c2c1 + hydrogen atom, [H] | 114.5

C=CC1CN(CN)CCO1:

- C-N: C=CC1C[N]CCO1 + [CH2]N | 76.6
- C-N: [CH2]N1CCOC(C=C)C1 + amino radical, [NH2] | 81.1
- C-H: C=C[C]1CN(CN)CCO1 + hydrogen atom, [H] | 83.4
- C-H: C=CC1CN([CH]N)CCO1 + hydrogen atom, [H] | 92.6
- C-H: C=CC1CN(CN)[CH]CO1 + hydrogen atom, [H] | 93.2
- C-H: C=CC1[CH]N(CN)CCO1 + hydrogen atom, [H] | 93.6
- C-H: C=CC1CN(CN)C[CH]O1 + hydrogen atom, [H] | 97.2
- C-C: vinyl radical, [CH]=C + NCN1C[CH]OCC1 | 99.0
- N-H: C=CC1CN(C[NH])CCO1 + hydrogen atom, [H] | 100.7
- C-H: C=[C]C1CN(CN)CCO1 + hydrogen atom, [H] | 109.6
- C-H: [CH]=CC1CN(CN)CCO1 + hydrogen atom, [H] | 111.5